Calculated electron affinities of radicals (isolated molecules, 298.15 K, from a machine-learned potential, ±2 kJ/mol)

radical: anion; electron affinity (kJ/mol)
C#Cc1cccc(N[CH]C(N)=O)c1: C#Cc1cccc(N[CH-]C(N)=O)c1; 129.9
C#Cc1cccc(N[CH]C(=O)OC)c1: C#Cc1cccc(N[CH-]C(=O)OC)c1; 142.7
C#Cc1cccc(NCC[NH])c1: C#Cc1cccc(NCC[NH-])c1; 143.2
C#Cc1cccc(N[CH]C#N)c1: C#Cc1cccc(N[CH-]C#N)c1; 150.0
C#Cc1cccc([N]CC)c1: C#Cc1cccc([N-]CC)c1; 181.4
C#Cc1cccc([N]CCC)c1: C#Cc1cccc([N-]CCC)c1; 183.6
C#Cc1cccc([N]CC(C)(C)C)c1: C#Cc1cccc([N-]CC(C)(C)C)c1; 188.8
C#Cc1cccc([N]CN(C)C)c1: C#Cc1cccc([N-]CN(C)C)c1; 193.1
C#Cc1cccc([N]CCN)c1: C#Cc1cccc([N-]CCN)c1; 197.3
C#Cc1cccc([N]CO)c1: C#Cc1cccc([N-]CO)c1; 204.7
C#Cc1cccc([N]CC(=O)OC)c1: C#Cc1cccc([N-]CC(=O)OC)c1; 207.6
C#Cc1cccc([N]CCO)c1: C#Cc1cccc([N-]CCO)c1; 211.5
C#Cc1cccc([N]CC(F)(F)F)c1: C#Cc1cccc([N-]CC(F)(F)F)c1; 224.8
C#Cc1cccc([N]CC(N)=O)c1: C#Cc1cccc([N-]CC(N)=O)c1; 234.7
C#Cc1cccc([N]CC#N)c1: C#Cc1cccc([N-]CC#N)c1; 238.5
C#Cc1cccc(NCC[O])c1: C#Cc1cccc(NCC[O-])c1; 248.1
C#Cc1cccc(NC[O])c1: C#Cc1cccc(NC[O-])c1; 248.6
[C]#Cc1cccc(NCCC)c1: [C-]#Cc1cccc(NCCC)c1; 294.9
[C]#Cc1cccc(NCCN)c1: [C-]#Cc1cccc(NCCN)c1; 295.1
[C]#Cc1cccc(NCC)c1: [C-]#Cc1cccc(NCC)c1; 295.3
[C]#Cc1cccc(NCN(C)C)c1: [C-]#Cc1cccc(NCN(C)C)c1; 295.8
[C]#Cc1cccc(NCC(C)(C)C)c1: [C-]#Cc1cccc(NCC(C)(C)C)c1; 295.9
[C]#Cc1cccc(NCC(=O)OC)c1: [C-]#Cc1cccc(NCC(=O)OC)c1; 301.0
[C]#Cc1cccc(NCCO)c1: [C-]#Cc1cccc(NCCO)c1; 307.1
[C]#Cc1cccc(NCO)c1: [C-]#Cc1cccc(NCO)c1; 313.4
[C]#Cc1cccc(NCC(F)(F)F)c1: [C-]#Cc1cccc(NCC(F)(F)F)c1; 317.5
[C]#Cc1cccc(NCC(N)=O)c1: [C-]#Cc1cccc(NCC(N)=O)c1; 320.5
[C]#Cc1cccc(NCBr)c1: [C-]#Cc1cccc(NCBr)c1; 321.4
[C]#Cc1cccc(NCC#N)c1: [C-]#Cc1cccc(NCC#N)c1; 324.2
C#Cc1cccc(NCC([NH])=O)c1: C#Cc1cccc(NCC([NH-])=O)c1; 337.3